**Geometry, calculated (gas phase, Å, at the energy minimum)**

48
C15H24BN3O3SSi
H 0.5320 -2.0224 3.0421
H 1.8060 7.0086 0.0695
H -1.7000 -3.8354 1.8229
C -0.0834 0.8675 -1.5961
C 0.4030 2.2867 -1.3234
H -1.4265 -4.6256 0.2639
N 2.3415 5.9226 1.7350
C 1.3405 4.9367 -0.2096
H -2.1750 2.7976 -0.9209
C -1.5512 -0.9065 0.7713
O 0.9610 -3.0047 -2.7642
C -3.2249 1.1223 0.0275
H -1.9647 -0.1284 -1.7784
H -2.4470 -1.5284 0.6938
C 1.6564 -3.7743 -0.4014
N 1.9191 3.5768 1.6669
H 1.1301 1.6933 0.4853
H 1.9840 -1.6692 2.1028
S 0.8478 -0.4174 -0.6530
H -0.5137 -5.1313 1.6803
H 0.9346 5.0294 -1.2014
H 1.7560 -3.2676 2.8108
H 1.9989 -4.7154 0.0344
H 2.7670 4.5841 3.2380
H -3.6565 1.7339 0.8157
N 0.9711 2.5032 -0.0998
C 1.4126 3.7043 0.4386
O 0.2174 3.1512 -2.1568
C -2.6116 1.8408 -1.2034
O 0.6637 -5.2549 -2.2004
C -1.5530 0.7163 -1.2215
H -3.9435 0.3622 -0.2804
B 1.0931 -4.0092 -1.8442
H 1.2317 -2.1508 -2.4087
H 0.0727 0.7116 -2.6616
H -1.2608 -0.8895 1.8237
C 1.2415 -2.4368 2.3249
Si 0.4016 -3.0324 0.7699
H -0.9055 -1.9739 -0.9985
H 2.5087 -3.0897 -0.4322
H 0.3229 -5.2631 -3.0977
C -0.4518 -1.5666 -0.0905
C -0.9387 -4.2652 1.1707
C 1.8275 6.0179 0.5041
H -1.2364 1.2247 0.8310
H -3.2230 1.9733 -2.0917
C -1.8307 0.5003 0.2687
C 2.3554 4.6936 2.2437

Structure: C[Si](C)(CB(O)O)[C@H]1C[C@@H]2CC[C@H]2[C@@H](C(=O)Nc2ccncn2)S1

37
C13H15N5O4
O -1.2345 0.1473 1.6115
O -3.4996 -0.1942 -1.0671
O -0.9112 2.3816 1.4820
H 1.9082 -1.2871 -3.6586
C 2.6333 1.8604 3.6698
H 2.3483 0.6267 -2.3841
H -2.8744 -2.2516 -2.0449
H 0.7223 -2.7014 -1.9094
H 0.0927 -1.4201 0.2202
H -0.5147 1.0924 -2.3238
H 1.9615 -1.6721 -1.2139
H -1.2971 -2.5388 -2.7666
N -4.3049 0.5476 -0.1833
N 1.4166 0.5375 -2.7709
C -0.5414 1.2875 1.8060
N 2.3553 -0.4738 3.1612
C -3.5459 0.7925 0.8509
C -2.2658 0.2172 0.7042
H 0.7499 2.0965 -1.5697
N -1.3577 -1.0482 -1.2868
N 1.1914 -0.2177 2.5705
H -1.6468 -3.1502 -1.1355
C 0.4675 1.0868 -1.8502
H 3.9796 0.2398 4.1603
H 0.1915 -0.9159 -3.5913
H 1.0180 3.1199 2.9595
H 3.2363 2.6367 4.1164
C 3.0482 0.5307 3.6953
C -1.8126 -2.3243 -1.8347
C 1.4346 2.1281 3.0505
H -3.9383 1.3620 1.6761
C 0.0207 -0.9838 -0.7790
O 0.3824 0.3699 -0.6090
C 0.7485 1.0367 2.5190
C 0.9995 -1.6638 -1.7288
C 1.1250 -0.8720 -3.0268
C -2.2863 -0.3827 -0.5191

Structure: CN(c1oncc1OC(=O)c1cccnn1)[C@H]1CCNCO1